Molecules relaxed and distorted, calculated positions (Å). Atoms in the order of the SMILES, hydrogens last

# COc1ccc([N+](=O)[O-])o1

Relaxed:
15
positions
C 1.952 0.192 -2.002
O 0.955 -0.701 -1.510
C 0.289 -0.233 -0.470
C 0.337 0.924 0.257
C -0.673 0.779 1.255
C -1.225 -0.438 1.036
N -2.267 -1.120 1.722
O -2.785 -0.510 2.651
O -2.566 -2.243 1.346
O -0.652 -1.078 -0.015
H 1.495 1.127 -2.322
H 2.408 -0.309 -2.847
H 2.698 0.386 -1.233
H 0.994 1.758 0.106
H -0.959 1.467 2.028

1354 meV higher:
15
positions
C 1.959 0.187 -2.051
O 0.909 -0.728 -1.497
C 0.330 -0.265 -0.424
C 0.325 0.916 0.276
C -0.601 0.754 1.297
C -1.262 -0.421 1.080
N -2.154 -1.097 1.708
O -2.795 -0.436 2.582
O -2.615 -2.274 1.318
O -0.693 -1.060 -0.007
H 1.478 1.113 -2.253
H 2.322 -0.279 -2.827
H 2.741 0.373 -1.204
H 0.989 1.726 0.106
H -0.903 1.498 2.043

# C=C[C@@H](Cl)N/C=C/C(F)F

2267 meV higher:
18
positions
C 2.488 -1.841 -0.836
C 2.305 -1.408 0.322
C 1.091 -0.549 0.582
Cl 1.666 0.821 1.686
N 0.499 0.140 -0.752
C -0.791 0.762 -0.589
C -1.539 0.862 0.375
C -2.822 1.576 0.389
F -3.231 1.860 -0.843
F -3.681 0.628 0.865
H 3.303 -2.489 -1.052
H 1.929 -1.763 -1.797
H 2.823 -1.547 1.180
H 0.258 -1.127 0.960
H 1.212 0.340 -1.396
H -1.239 0.973 -1.550
H -1.339 0.543 1.445
H -2.932 2.367 1.078

Relaxed:
18
positions
C 2.507 -1.914 -0.927
C 2.222 -1.392 0.264
C 1.054 -0.500 0.536
Cl 1.650 0.826 1.685
N 0.466 0.020 -0.626
C -0.744 0.692 -0.593
C -1.545 0.828 0.468
C -2.864 1.501 0.366
F -3.120 1.912 -0.905
F -3.865 0.637 0.712
H 3.364 -2.558 -1.047
H 1.890 -1.734 -1.795
H 2.839 -1.609 1.124
H 0.298 -1.008 1.131
H 1.121 0.350 -1.316
H -1.040 1.103 -1.547
H -1.275 0.481 1.454
H -2.961 2.369 1.017